Computed effects of one substituent (gas phase, 298.15 K, ±0.5 kcal/mol):

**Deprotonation enthalpy**

{"substituent": "hydroxymethyl", "molecule": "CSCC(N)CCO", "product": "CSCC([NH-])CCO", "deprotonation_enthalpy_kcal_per_mol": 373.3}
{"substituent": "nitro", "molecule": "CSCC(N)C[N+](=O)[O-]", "product": "CSCC([NH-])C[N+](=O)[O-]", "deprotonation_enthalpy_kcal_per_mol": 373.6}
{"substituent": "hydroxy", "molecule": "CSCC(N)CO", "product": "CSCC([NH-])CO", "deprotonation_enthalpy_kcal_per_mol": 378.3}
{"substituent": "trifluoromethyl", "molecule": "CSCC(N)CC(F)(F)F", "product": "CSCC([NH-])CC(F)(F)F", "deprotonation_enthalpy_kcal_per_mol": 380.1}
{"substituent": "aminomethyl", "molecule": "CSCC(N)CCN", "product": "CSCC([NH-])CCN", "deprotonation_enthalpy_kcal_per_mol": 383.1}
{"substituent": "methylthio", "molecule": "CSCC(N)CSC", "product": "CSCC([NH-])CSC", "deprotonation_enthalpy_kcal_per_mol": 383.7}
{"substituent": "acetoxy", "molecule": "CSCC(N)COC(C)=O", "product": "CSCC([NH-])COC(C)=O", "deprotonation_enthalpy_kcal_per_mol": 384.2}
{"substituent": "formyl", "molecule": "CSCC(N)CC=O", "product": "CSCC([NH-])CC=O", "deprotonation_enthalpy_kcal_per_mol": 384.2}
{"substituent": "methoxycarbonyl", "molecule": "COC(=O)CC(N)CSC", "product": "COC(=O)CC([NH-])CSC", "deprotonation_enthalpy_kcal_per_mol": 385.7}
{"substituent": "isopropyl", "molecule": "CSCC(N)CC(C)C", "product": "CSCC([NH-])CC(C)C", "deprotonation_enthalpy_kcal_per_mol": 387.6}
{"substituent": "methoxy", "molecule": "COCC(N)CSC", "product": "COCC([NH-])CSC", "deprotonation_enthalpy_kcal_per_mol": 388.6}
{"substituent": "ethyl", "molecule": "CCCC(N)CSC", "product": "CCCC([NH-])CSC", "deprotonation_enthalpy_kcal_per_mol": 388.7}

**Proton affinity**

{"substituent": "chloro", "molecule": "CC(C)c1ccnc(Cl)n1", "product": "CC(C)c1cc[nH+]c(Cl)n1", "proton_affinity_kcal_per_mol": 214.3}
{"substituent": "H", "molecule": "CC(C)c1ccncn1", "product": "CC(C)c1cc[nH+]cn1", "proton_affinity_kcal_per_mol": 218.7}
{"substituent": "formyl", "molecule": "CC(C)c1ccnc(C=O)n1", "product": "CC(C)c1cc[nH+]c(C=O)n1", "proton_affinity_kcal_per_mol": 219.1}
{"substituent": "methylthio", "molecule": "CSc1nccc(C(C)C)n1", "product": "CSc1nc(C(C)C)cc[nH+]1", "proton_affinity_kcal_per_mol": 223.6}
{"substituent": "methoxycarbonyl", "molecule": "COC(=O)c1nccc(C(C)C)n1", "product": "COC(=O)c1nc(C(C)C)cc[nH+]1", "proton_affinity_kcal_per_mol": 224.2}
{"substituent": "ethyl", "molecule": "CCc1nccc(C(C)C)n1", "product": "CCc1nc(C(C)C)cc[nH+]1", "proton_affinity_kcal_per_mol": 224.6}
{"substituent": "methoxy", "molecule": "COc1nccc(C(C)C)n1", "product": "COc1nc(C(C)C)cc[nH+]1", "proton_affinity_kcal_per_mol": 225.2}
{"substituent": "benzyl", "molecule": "CC(C)c1ccnc(Cc2ccccc2)n1", "product": "CC(C)c1cc[nH+]c(Cc2ccccc2)n1", "proton_affinity_kcal_per_mol": 229.0}
{"substituent": "dimethylamino", "molecule": "CC(C)c1ccnc(N(C)C)n1", "product": "CC(C)c1cc[nH+]c(N(C)C)n1", "proton_affinity_kcal_per_mol": 230.8}
{"substituent": "aminomethyl", "molecule": "CC(C)c1ccnc(CN)n1", "product": "CC(C)c1cc[nH+]c(CN)n1", "proton_affinity_kcal_per_mol": 231.6}